Calculated positions (Å), relaxed molecules. Atoms in the order of the SMILES, hydrogens last

C#CCCCC(=C)C

Positions:
C1 3.109 -1.201 -0.746
C2 2.428 -0.304 -0.315
C3 1.581 0.781 0.176
C4 0.437 1.108 -0.789
C5 -0.539 -0.058 -0.964
C6 -1.241 -0.438 0.312
C7 -1.017 -1.613 0.906
C8 -2.187 0.573 0.889
H9 3.716 -1.986 -1.121
H10 1.172 0.495 1.148
H11 2.196 1.668 0.334
H12 0.857 1.371 -1.761
H13 -0.089 1.989 -0.419
H14 -1.285 0.224 -1.712
H15 0.004 -0.920 -1.351
H16 -1.519 -1.882 1.826
H17 -0.325 -2.330 0.485
H18 -1.662 1.486 1.176
H19 -2.942 0.858 0.155
H20 -2.692 0.183 1.770

Double bond: C6=C7
Triple bond: C1#C2

Angles: C1–C2–C3 179°, C2–C3–C4 112°, C3–C4–C5 113°, C4–C5–C6 113°, C5–C6–C7 121°, C5–C6–C8 117°, C7–C6–C8 122°

C=C[C@H](O/C=C/OC(C)=O)[C@@H]1CO1

Positions:
C1 2.547 0.687 -0.398
C2 1.483 1.483 -0.334
C3 0.447 1.402 0.749
O4 -0.868 1.370 0.210
C5 -1.281 0.200 -0.338
C6 -0.586 -0.931 -0.439
O7 -1.230 -2.009 -1.037
C8 -0.579 -3.195 -0.992
C9 -1.350 -4.243 -1.732
O10 0.480 -3.354 -0.446
C11 0.550 2.613 1.641
C12 -0.611 3.357 2.118
O13 0.210 3.864 1.057
H14 2.698 -0.111 0.319
H15 3.296 0.809 -1.167
H16 1.332 2.279 -1.053
H17 0.613 0.512 1.367
H18 -2.296 0.267 -0.704
H19 0.428 -1.107 -0.133
H20 -0.944 -5.220 -1.500
H21 -1.259 -4.055 -2.801
H22 -2.404 -4.191 -1.474
H23 1.461 2.629 2.231
H24 -1.596 3.039 1.809
H25 -0.538 3.904 3.049

Double bonds: C1=C2, C5=C6, C8=O10

Angles: C1–C2–C3 124°, C2–C3–O4 111°, C2–C3–C11 110°, O4–C3–C11 108°, C3–O4–C5 117°, O4–C5–C6 127°, C5–C6–O7 117°, C6–O7–C8 116°, O7–C8–C9 110°, O7–C8–O10 124°, C9–C8–O10 126°, C3–C11–C12 123°, C3–C11–O13 117°, C12–C11–O13 60°, C11–C12–O13 59°, C11–O13–C12 61°

C3 [C@H]: H17, O4, C11 anticlockwise seen from C2
C5=C6 E: O4 and O7 on opposite sides

FC(F)(F)O[C@H]1CCN=N1

Positions:
F1 0.637 -0.454 -3.431
C2 -0.201 -0.286 -2.428
F3 -0.952 0.786 -2.665
F4 -1.031 -1.337 -2.392
O5 0.521 -0.181 -1.297
C6 -0.218 0.046 -0.109
C7 0.461 -0.601 1.079
C8 0.251 0.460 2.148
N9 0.016 1.719 1.391
N10 -0.229 1.506 0.196
H11 -1.255 -0.261 -0.245
H12 0.029 -1.566 1.327
H13 1.516 -0.730 0.849
H14 -0.637 0.289 2.756
H15 1.094 0.612 2.818

Double bond: N9=N10

Angles: F1–C2–F3 109°, F1–C2–F4 108°, F1–C2–O5 108°, F3–C2–F4 107°, F3–C2–O5 113°, F4–C2–O5 112°, C2–O5–C6 116°, O5–C6–C7 111°, O5–C6–N10 109°, C7–C6–N10 105°, C6–C7–C8 101°, C7–C8–N9 105°, C8–N9–N10 112°, C6–N10–N9 111°